# Geometry and vibrations (calculated, gas phase, Å, at the energy minimum)

## C/N=C(\CCO)C(F)F, C5H9F2NO

18
C5H9F2NO
F 1.083 0.456 2.358
O -2.118 -0.119 0.231
H 2.161 1.578 1.096
H -1.613 -2.034 0.847
H -0.160 -1.308 -1.004
H -0.992 -0.724 1.867
H -0.149 2.007 -2.563
H -1.128 0.773 -1.744
C 1.726 0.585 1.162
C -1.203 -1.021 0.840
C 0.785 0.314 0.019
H -2.865 -0.000 0.819
C -0.117 1.068 -2.019
C 0.076 -1.017 0.018
N 0.732 1.241 -0.847
H 0.306 0.309 -2.679
H 0.750 -1.768 0.432
F 2.724 -0.341 1.168

Frequencies (harmonic, cm-1): 41, 49, 72, 133, 178, 204, 236, 260, 305, 356, 400, 452, 570, 646, 690, 794, 897, 986, 1015, 1061, 1081, 1099, 1111, 1140, 1164, 1194, 1264, 1288, 1326, 1378, 1379, 1400, 1432, 1455, 1481, 1502, 1527, 1534, 1731, 3027, 3033, 3063, 3088, 3114, 3119, 3146, 3147, 3859
Zero-point energy: 3.932 eV
Entropy at 298.15 K (vibrations below 60 cm^-1 counted as 60): 420.5 J/(mol K)
Rotational constants (GHz): 2.000, 1.250, 0.932

## NCc1ccc(Oc2ccccc2)[nH]1, C11H12N2O

26
C11H12N2O
H 1.868 1.139 3.169
H -2.469 -2.959 0.099
H -0.902 -1.137 0.678
C -2.774 0.459 -1.664
H 4.187 1.410 -0.390
H -0.653 1.829 2.374
O -0.959 1.316 -0.451
C 3.480 -0.010 0.902
H 4.896 -0.043 -0.582
C 1.453 1.047 2.180
N 4.013 0.413 -0.396
C 2.110 0.546 1.083
N 1.238 0.588 0.024
C -2.558 -2.003 -0.399
C 0.051 1.119 0.440
H -4.420 -0.399 -2.723
H -4.233 -2.602 -1.599
H -2.838 1.427 -2.140
H 4.088 0.289 1.761
C -3.548 -1.804 -1.351
C -1.787 0.242 -0.709
C -3.652 -0.567 -1.981
H 3.448 -1.101 0.894
C 0.133 1.409 1.774
C -1.668 -0.984 -0.069
H 1.496 0.377 -0.925

Frequencies (harmonic, cm-1): 24, 39, 71, 87, 143, 201, 246, 288, 327, 348, 407, 418, 477, 512, 527, 574, 611, 628, 675, 687, 701, 757, 764, 787, 833, 838, 848, 867, 908, 979, 980, 998, 1010, 1016, 1023, 1043, 1045, 1071, 1100, 1169, 1172, 1185, 1204, 1244, 1248, 1301, 1309, 1326, 1354, 1420, 1452, 1471, 1492, 1516, 1527, 1566, 1637, 1642, 1654, 1658, 3013, 3053, 3184, 3191, 3204, 3209, 3214, 3247, 3270, 3502, 3593, 3658
Zero-point energy: 5.812 eV
Entropy at 298.15 K (vibrations below 60 cm^-1 counted as 60): 458.9 J/(mol K)
Rotational constants (GHz): 1.631, 0.343, 0.332

## FC(F)[C@H]1CC[C@H]2CC[C@H]3CCCCC[C@]23C1, C15H24F2

41
C15H24F2
C 2.423 -0.622 0.849
C 1.451 -0.993 -0.265
C 0.618 1.323 -0.919
C -0.594 1.844 -1.724
C 1.039 2.329 0.151
C -2.228 -1.242 2.298
H 1.453 1.193 -1.615
H 1.386 3.220 -0.379
C -1.384 -1.363 1.058
H -1.435 0.734 0.635
C -1.421 0.608 -2.123
C -1.397 -1.866 -1.402
H 3.924 0.797 1.390
H -0.650 -2.147 1.266
C 0.225 -0.097 -0.464
H -3.035 -1.027 -0.269
H 0.132 -0.819 -2.469
H 3.222 -1.367 0.844
F -2.835 -2.427 2.585
H 1.630 1.591 2.098
H 0.148 2.646 0.699
H -1.186 2.524 -1.110
H 2.000 -0.992 -1.213
H 3.415 0.935 -0.276
C 2.111 1.899 1.167
H -3.008 -0.481 2.220
H -0.715 -2.715 -1.303
H 1.126 -2.025 -0.109
H -0.265 2.416 -2.591
H -1.627 0.567 -3.192
C -0.590 -0.600 -1.675
H -2.388 0.618 -1.618
C -0.673 -0.041 0.779
F -1.456 -0.932 3.377
H -0.091 0.256 1.650
C 3.047 0.769 0.741
H 2.707 2.777 1.421
C -2.242 -1.770 -0.136
H -2.037 -2.084 -2.260
H -2.733 -2.723 0.059
H 1.935 -0.714 1.824

Frequencies (harmonic, cm-1): 58, 64, 89, 98, 123, 136, 184, 203, 221, 266, 273, 329, 348, 353, 382, 405, 422, 440, 456, 494, 510, 547, 567, 592, 620, 650, 716, 774, 801, 814, 828, 857, 879, 896, 920, 926, 946, 964, 975, 992, 1020, 1035, 1048, 1062, 1067, 1087, 1095, 1099, 1105, 1124, 1126, 1146, 1152, 1162, 1181, 1190, 1224, 1240, 1242, 1257, 1269, 1272, 1288, 1295, 1299, 1311, 1317, 1323, 1337, 1343, 1360, 1372, 1380, 1383, 1385, 1389, 1392, 1396, 1397, 1401, 1404, 1414, 1445, 1484, 1489, 1489, 1492, 1497, 1499, 1502, 1511, 1514, 1522, 3003, 3004, 3008, 3011, 3018, 3019, 3020, 3021, 3029, 3031, 3041, 3043, 3053, 3055, 3057, 3063, 3068, 3070, 3075, 3075, 3083, 3096, 3104, 3106
Zero-point energy: 10.111 eV
Entropy at 298.15 K (vibrations below 60 cm^-1 counted as 60): 511.6 J/(mol K)
Rotational constants (GHz): 0.622, 0.377, 0.299

## FC(F)[C@H]1CC[C@H]2CC[C@@H]3CCCCC[C@@]32C1, C15H24F2

41
C15H24F2
H -1.127 1.808 -0.474
C -0.231 -0.123 -0.127
C 3.053 1.951 -0.330
C 0.266 0.548 -2.572
H 1.244 0.673 1.244
C -0.312 -0.499 -1.625
H 3.432 2.736 -0.985
H -0.200 -0.012 2.782
H -2.255 0.565 -0.031
H -2.146 -1.420 3.341
H 1.026 2.338 -0.617
C 0.337 -1.879 -1.689
H 0.280 0.149 -3.589
H -3.198 -0.391 2.406
H -2.019 -2.688 1.465
H -1.436 0.827 3.675
H -0.393 1.420 -2.593
C -2.177 -0.777 2.460
H -2.149 2.090 1.785
H 1.996 1.807 -2.831
F 3.049 2.441 0.942
H 0.379 -3.389 -0.092
H 1.422 -1.800 -1.612
C 1.666 1.001 -2.171
H -2.618 -1.432 0.426
C -1.214 0.383 2.702
H -0.403 2.147 1.790
H 2.380 0.184 -2.287
C -0.489 -1.484 0.603
H 1.883 -0.494 0.111
C -1.884 -1.635 1.210
H 0.248 -1.595 1.401
H -1.211 -3.025 -0.738
H 0.114 -2.399 -2.621
F 3.957 0.931 -0.352
C -1.255 1.479 1.640
C 1.680 1.466 -0.717
H -1.374 -0.630 -1.869
C -1.264 0.960 0.202
C 1.195 0.350 0.203
C -0.250 -2.582 -0.466

Frequencies (harmonic, cm-1): 47, 73, 79, 114, 152, 169, 185, 219, 233, 264, 286, 318, 348, 356, 374, 399, 418, 432, 487, 513, 533, 545, 565, 615, 633, 685, 751, 776, 810, 821, 841, 860, 870, 882, 919, 928, 940, 960, 968, 982, 993, 1015, 1024, 1049, 1050, 1065, 1075, 1094, 1109, 1119, 1140, 1143, 1157, 1173, 1181, 1188, 1208, 1224, 1242, 1245, 1255, 1270, 1301, 1308, 1311, 1315, 1318, 1322, 1325, 1342, 1360, 1368, 1372, 1377, 1383, 1387, 1392, 1393, 1398, 1399, 1408, 1424, 1427, 1484, 1489, 1494, 1496, 1499, 1501, 1507, 1510, 1522, 1524, 2992, 3019, 3021, 3025, 3026, 3028, 3031, 3034, 3034, 3038, 3042, 3045, 3053, 3054, 3056, 3065, 3072, 3075, 3081, 3084, 3085, 3089, 3097, 3102
Zero-point energy: 10.122 eV
Entropy at 298.15 K (vibrations below 60 cm^-1 counted as 60): 504.7 J/(mol K)
Rotational constants (GHz): 0.664, 0.373, 0.297

## FC(F)[C@H]1CC[C@@H]2CC[C@H]3CCCCC[C@]32C1, C15H24F2

41
C15H24F2
C -0.909 0.990 0.566
H 1.992 0.900 -3.779
C -1.996 0.454 1.505
H 1.147 1.010 2.538
H -1.094 -1.601 -0.471
H 1.066 1.903 -0.478
C -1.372 -0.276 2.696
C 2.434 0.812 0.803
H 3.028 1.067 -1.708
H -0.867 -2.141 1.740
C -0.354 -1.324 2.256
H -0.882 0.467 3.329
H 0.112 -1.772 3.136
H 0.749 -1.188 -3.487
H 2.887 1.783 1.001
C 0.192 0.010 0.110
C 1.298 0.808 -2.941
C -3.051 -0.404 0.845
H -1.571 -1.143 -2.663
C -0.838 -0.441 -2.260
F -3.496 0.175 -0.305
H -2.750 -1.422 0.606
H -2.558 1.316 1.873
H -0.220 0.055 -4.252
C 2.094 0.499 -1.675
H -2.151 -0.735 3.305
F -4.131 -0.498 1.676
H 2.356 -0.254 2.718
H 1.333 -1.589 0.970
H 3.243 0.133 0.523
C 1.414 0.872 -0.360
H 0.821 1.787 -2.829
H -1.367 1.462 -0.303
H 2.389 -0.556 -1.663
C 0.247 -0.232 -3.307
C 0.729 -0.754 1.345
C 1.692 0.231 2.002
H -0.420 1.798 1.115
C -0.314 -0.995 -0.933
H -1.383 0.492 -2.099
H 0.496 -1.699 -1.147

Frequencies (harmonic, cm-1): 39, 59, 88, 103, 170, 184, 197, 210, 258, 283, 301, 328, 334, 363, 382, 406, 426, 430, 479, 495, 521, 542, 549, 593, 610, 654, 706, 786, 815, 843, 848, 861, 869, 878, 898, 934, 947, 951, 960, 991, 1003, 1018, 1048, 1054, 1057, 1067, 1084, 1092, 1104, 1120, 1133, 1136, 1141, 1150, 1172, 1188, 1215, 1228, 1239, 1251, 1258, 1259, 1293, 1310, 1312, 1319, 1320, 1332, 1341, 1346, 1356, 1371, 1374, 1382, 1384, 1391, 1395, 1397, 1401, 1402, 1404, 1406, 1460, 1483, 1485, 1490, 1493, 1496, 1498, 1503, 1506, 1511, 1517, 2994, 3008, 3010, 3013, 3015, 3024, 3028, 3030, 3032, 3038, 3042, 3046, 3053, 3054, 3062, 3064, 3066, 3080, 3082, 3087, 3092, 3094, 3100, 3119
Zero-point energy: 10.118 eV
Entropy at 298.15 K (vibrations below 60 cm^-1 counted as 60): 503.5 J/(mol K)
Rotational constants (GHz): 0.678, 0.394, 0.283

## O=C1C[C@H](F)CN1Cc1ccccc1, C11H12FNO

26
C11H12FNO
C 2.177 -2.198 -0.201
H 1.724 -0.782 1.355
H -0.725 3.363 -1.394
H -1.616 -2.195 -0.911
F -2.124 3.494 0.029
H -0.600 0.957 -1.363
N -0.795 0.895 0.737
C 1.330 -1.402 0.559
C 0.123 3.026 0.610
O 0.615 1.486 2.450
C -0.947 -0.496 1.111
H -1.990 -0.784 0.969
H 3.238 -2.204 0.006
C 1.662 -2.995 -1.221
H -2.252 1.190 -0.754
H -0.708 -0.555 2.171
H 2.323 -3.617 -1.808
H -0.108 -3.609 -2.267
C 0.297 -2.992 -1.478
C 0.035 1.739 1.412
C -0.960 2.895 -0.442
C -1.200 1.395 -0.559
H 1.114 3.078 0.159
H -0.018 3.900 1.239
C -0.044 -1.396 0.307
C -0.551 -2.194 -0.714

Frequencies (harmonic, cm-1): 23, 42, 48, 100, 124, 187, 223, 300, 363, 381, 408, 411, 479, 513, 569, 599, 628, 678, 715, 720, 777, 830, 832, 866, 871, 905, 933, 953, 987, 994, 1010, 1018, 1049, 1053, 1071, 1105, 1109, 1173, 1189, 1199, 1209, 1234, 1252, 1286, 1307, 1329, 1342, 1356, 1376, 1385, 1392, 1453, 1465, 1484, 1490, 1524, 1533, 1634, 1654, 1768, 3019, 3053, 3075, 3093, 3117, 3120, 3149, 3167, 3177, 3187, 3196, 3207
Zero-point energy: 5.794 eV
Entropy at 298.15 K (vibrations below 60 cm^-1 counted as 60): 456.1 J/(mol K)
Rotational constants (GHz): 1.452, 0.401, 0.360